**Computed vibrations (isolated molecules, harmonic)**

C[Si](C)(C)[C@@H]1C[C@@H]2NNC[C@@H]2N[C@@H]2CCC[C@@H]12, C13H27N3Si

Harmonic vibrations (cm^-1): 31, 38, 73, 78, 102, 134, 142, 154, 160, 164, 182, 196, 210, 226, 228, 256, 268, 278, 308, 341, 346, 416, 472, 519, 568, 603, 622, 633, 677, 691, 694, 694, 698, 734, 765, 766, 784, 804, 824, 836, 857, 862, 869, 882, 901, 929, 938, 954, 964, 991, 1007, 1031, 1042, 1066, 1078, 1096, 1113, 1116, 1124, 1140, 1150, 1181, 1198, 1213, 1230, 1242, 1271, 1278, 1284, 1287, 1288, 1292, 1296, 1303, 1322, 1329, 1332, 1336, 1340, 1345, 1381, 1382, 1390, 1399, 1429, 1441, 1458, 1460, 1462, 1470, 1473, 1478, 1487, 1493, 1495, 1499, 1502, 1522, 1528, 2901, 2954, 2964, 2995, 3012, 3025, 3025, 3028, 3030, 3035, 3038, 3042, 3066, 3083, 3087, 3100, 3100, 3103, 3104, 3105, 3111, 3115, 3116, 3132, 3473, 3504, 3510
Zero-point energy: 248.3 kcal/mol
Entropy at 298.15 K (vibrations below 60 cm^-1 counted as 60): 579.4 J/(mol K)
Rotational constants (GHz): 0.546, 0.329, 0.226

C[Si](C)(C)[C@@H]1C[C@@H]2NNC[C@@H]2N[C@H]2CCC[C@@H]21, C13H27N3Si

Harmonic vibrations (cm^-1): 40, 50, 78, 101, 112, 131, 145, 156, 173, 177, 185, 206, 215, 220, 243, 256, 276, 292, 303, 349, 388, 413, 485, 536, 582, 600, 621, 634, 661, 679, 690, 696, 700, 721, 754, 767, 782, 797, 803, 829, 854, 859, 865, 878, 903, 922, 949, 958, 962, 976, 1016, 1019, 1037, 1064, 1065, 1089, 1099, 1104, 1124, 1136, 1164, 1174, 1204, 1210, 1229, 1252, 1267, 1280, 1286, 1287, 1290, 1296, 1304, 1309, 1320, 1325, 1331, 1336, 1343, 1365, 1372, 1386, 1390, 1404, 1409, 1441, 1458, 1461, 1462, 1471, 1472, 1478, 1484, 1485, 1494, 1498, 1501, 1521, 1528, 2961, 2968, 2985, 3018, 3023, 3025, 3027, 3031, 3034, 3034, 3042, 3047, 3064, 3080, 3087, 3096, 3102, 3103, 3105, 3105, 3110, 3115, 3115, 3124, 3476, 3506, 3515
Zero-point energy: 248.6 kcal/mol
Entropy at 298.15 K (vibrations below 60 cm^-1 counted as 60): 571.8 J/(mol K)
Rotational constants (GHz): 0.573, 0.339, 0.247

C[Si](C)(C)[C@@H]1C[C@@H]2NNC[C@H]2N[C@@H]2CCC[C@H]12, C13H27N3Si

Harmonic vibrations (cm^-1): 31, 52, 79, 92, 105, 119, 142, 158, 161, 167, 173, 183, 188, 203, 222, 253, 263, 291, 298, 330, 370, 414, 466, 524, 558, 602, 624, 629, 676, 677, 696, 697, 708, 729, 747, 770, 788, 797, 831, 842, 853, 858, 866, 874, 890, 895, 917, 932, 934, 995, 1020, 1030, 1036, 1043, 1081, 1091, 1103, 1125, 1131, 1141, 1155, 1161, 1194, 1204, 1214, 1232, 1250, 1261, 1273, 1281, 1286, 1288, 1295, 1310, 1321, 1330, 1333, 1337, 1346, 1351, 1363, 1383, 1397, 1406, 1420, 1438, 1458, 1460, 1461, 1471, 1473, 1478, 1486, 1491, 1504, 1509, 1515, 1522, 1523, 2966, 2972, 3014, 3017, 3023, 3026, 3027, 3032, 3035, 3050, 3055, 3058, 3058, 3067, 3092, 3096, 3104, 3106, 3107, 3107, 3108, 3111, 3116, 3119, 3468, 3529, 3538
Zero-point energy: 248.2 kcal/mol
Entropy at 298.15 K (vibrations below 60 cm^-1 counted as 60): 580.5 J/(mol K)
Rotational constants (GHz): 0.589, 0.323, 0.246

OCCc1ccc2c(c1)CCCC2, C12H16O

Harmonic vibrations (cm^-1): 38, 60, 100, 128, 167, 225, 269, 302, 333, 361, 392, 423, 440, 450, 484, 521, 597, 621, 709, 730, 744, 825, 839, 872, 882, 894, 905, 932, 963, 975, 976, 1013, 1059, 1088, 1094, 1108, 1148, 1159, 1175, 1184, 1204, 1225, 1228, 1256, 1271, 1280, 1318, 1335, 1364, 1366, 1375, 1382, 1386, 1393, 1427, 1459, 1480, 1484, 1486, 1497, 1506, 1516, 1543, 1621, 1661, 3008, 3016, 3017, 3024, 3031, 3043, 3070, 3072, 3085, 3088, 3096, 3105, 3152, 3160, 3178, 3803
Zero-point energy: 160.4 kcal/mol
Entropy at 298.15 K (vibrations below 60 cm^-1 counted as 60): 446.7 J/(mol K)
Rotational constants (GHz): 1.735, 0.451, 0.397

CN[C@@]12[C@@H](Cl)CCCC[C@@H]3NCCCCC[C@]31ON(C(C)C)[C@@H]2N, C18H35ClN4O

Harmonic vibrations (cm^-1): 60, 64, 73, 93, 94, 128, 140, 150, 168, 173, 185, 190, 208, 215, 219, 235, 240, 250, 258, 270, 275, 278, 297, 307, 335, 342, 353, 365, 385, 396, 402, 428, 450, 459, 476, 477, 497, 518, 523, 553, 589, 600, 624, 694, 703, 726, 739, 752, 761, 781, 804, 817, 830, 865, 884, 905, 910, 918, 920, 936, 941, 953, 958, 967, 992, 995, 1007, 1020, 1030, 1047, 1056, 1070, 1090, 1095, 1106, 1121, 1128, 1132, 1142, 1154, 1159, 1164, 1176, 1184, 1187, 1198, 1202, 1208, 1225, 1227, 1232, 1239, 1255, 1270, 1284, 1296, 1307, 1308, 1312, 1319, 1332, 1360, 1371, 1374, 1378, 1379, 1381, 1385, 1395, 1398, 1403, 1405, 1407, 1414, 1418, 1421, 1428, 1466, 1477, 1483, 1488, 1488, 1490, 1494, 1497, 1498, 1501, 1504, 1504, 1509, 1510, 1513, 1520, 1522, 1544, 1660, 2939, 2964, 2998, 3019, 3024, 3024, 3025, 3040, 3040, 3043, 3051, 3052, 3056, 3059, 3063, 3070, 3071, 3079, 3082, 3087, 3090, 3096, 3113, 3115, 3116, 3122, 3126, 3134, 3136, 3146, 3181, 3506, 3563, 3588, 3593
Zero-point energy: 335.6 kcal/mol
Entropy at 298.15 K (vibrations below 60 cm^-1 counted as 60): 661.7 J/(mol K)
Rotational constants (GHz): 0.293, 0.205, 0.186

CN[C@@]12[C@H](Cl)CCCC[C@@H]3NCCCCC[C@@]31ON(C(C)C)[C@@H]2N, C18H35ClN4O

Harmonic vibrations (cm^-1): 57, 65, 76, 88, 100, 117, 130, 140, 153, 168, 181, 202, 210, 216, 220, 228, 236, 245, 258, 273, 278, 287, 290, 308, 320, 328, 338, 355, 371, 385, 398, 418, 429, 443, 466, 482, 491, 524, 547, 554, 579, 593, 624, 649, 682, 711, 748, 762, 765, 788, 797, 811, 835, 862, 867, 882, 903, 911, 924, 929, 936, 948, 956, 968, 990, 1001, 1008, 1017, 1040, 1044, 1050, 1066, 1083, 1087, 1092, 1123, 1130, 1137, 1144, 1150, 1152, 1167, 1181, 1191, 1193, 1203, 1206, 1220, 1228, 1246, 1249, 1252, 1264, 1274, 1288, 1303, 1313, 1319, 1325, 1330, 1338, 1360, 1369, 1373, 1379, 1385, 1387, 1389, 1393, 1399, 1404, 1405, 1410, 1415, 1418, 1418, 1443, 1462, 1472, 1476, 1481, 1487, 1488, 1490, 1493, 1495, 1497, 1498, 1499, 1506, 1507, 1512, 1523, 1530, 1542, 1668, 2980, 3005, 3011, 3018, 3025, 3028, 3031, 3034, 3040, 3042, 3042, 3044, 3046, 3054, 3067, 3074, 3078, 3081, 3083, 3088, 3092, 3095, 3099, 3106, 3113, 3120, 3130, 3132, 3133, 3153, 3159, 3520, 3538, 3568, 3606
Zero-point energy: 335.4 kcal/mol
Entropy at 298.15 K (vibrations below 60 cm^-1 counted as 60): 666.2 J/(mol K)
Rotational constants (GHz): 0.267, 0.238, 0.177